Electron affinities of radicals, computed (gas phase, 298.15 K, ±2 kJ/mol)

{"radical": "[O]CCc1cc[nH]c1", "anion": "[O-]CCc1cc[nH]c1", "electron_affinity_kj_per_mol": 181}
{"radical": "[O]CCc1cccnn1", "anion": "[O-]CCc1cccnn1", "electron_affinity_kj_per_mol": 230}
{"radical": "OCCC1=C[N]C=C1", "anion": "OCCc1cc[n-]c1", "electron_affinity_kj_per_mol": 233}
{"radical": "[O]CCc1ccnc(OC(F)(F)F)c1", "anion": "[O-]CCc1ccnc(OC(F)(F)F)c1", "electron_affinity_kj_per_mol": 244}
{"radical": "[O]B(O)OCc1cccc(CCO)c1", "anion": "[O-]B(O)OCc1cccc(CCO)c1", "electron_affinity_kj_per_mol": 309}